## Computed conformers (isolated molecules, atoms numbered as in the SMILES, hydrogens last, ±0.1 kcal/mol)

### N#CC[C@@H](CN)C[N+](=O)[O-]

conformer: shape | ΔE (kcal/mol)
1: C2-C3-C4-C5 65°; C3-C4-C5-N6 64°; C4-C5-N6-H16 90°; C3-C4-C7-N8 -177°; C4-C7-N8-O9 99° | 0.00
2: C2-C3-C4-C5 -62°; C3-C4-C5-N6 -59°; C4-C5-N6-H16 163°; C3-C4-C7-N8 64°; C4-C7-N8-O9 70° | 0.83
3: C2-C3-C4-C5 63°; C3-C4-C5-N6 -175°; C4-C5-N6-H16 74°; C3-C4-C7-N8 63°; C4-C7-N8-O9 68° | 1.03
4: C2-C3-C4-C5 172°; C3-C4-C5-N6 -179°; C4-C5-N6-H16 54°; C3-C4-C7-N8 -72°; C4-C7-N8-O9 79° | 1.50
5: C2-C3-C4-C5 176°; C3-C4-C5-N6 -171°; C4-C5-N6-H16 88°; C3-C4-C7-N8 -66°; C4-C7-N8-O9 74° | 1.62

### N#CC[C@@H](CN)Cc1ccc(Cl)cc1

1: C2-C3-C4-C5 -68°; C3-C4-C5-N6 -61°; C4-C5-N6-H20 165°; C3-C4-C7-C8 57°; C4-C7-C8-C9 -103° | 0.00
2: C2-C3-C4-C5 177°; C3-C4-C5-N6 -178°; C4-C5-N6-H20 -176°; C3-C4-C7-C8 -60°; C4-C7-C8-C9 93° | 0.88
3: C2-C3-C4-C5 -67°; C3-C4-C5-N6 -176°; C4-C5-N6-H20 164°; C3-C4-C7-C8 56°; C4-C7-C8-C9 74° | 1.19
4: C2-C3-C4-C5 63°; C3-C4-C5-N6 61°; C4-C5-N6-H20 84°; C3-C4-C7-C8 63°; C4-C7-C8-C9 71° | 1.36
5: C2-C3-C4-C5 -67°; C3-C4-C5-N6 -174°; C4-C5-N6-H20 -65°; C3-C4-C7-C8 57°; C4-C7-C8-C9 74° | 1.79

### N#CCC[C@@H](CN)C(=O)O

1: C2-C3-C4-C5 -62°; C3-C4-C5-C6 161°; C4-C5-C6-N7 -170°; C5-C6-N7-H18 75°; C4-C5-C8-O9 11°; hydrogen bond O10-H···N7 1.78 Å | 0.00
2: C2-C3-C4-C5 74°; C3-C4-C5-C6 -64°; C4-C5-C6-N7 -167°; C5-C6-N7-H18 75°; C4-C5-C8-O9 12°; hydrogen bond O10-H···N7 1.77 Å | 0.63
3: C2-C3-C4-C5 -61°; C3-C4-C5-C6 168°; C4-C5-C6-N7 66°; C5-C6-N7-H18 -76°; C4-C5-C8-O9 1° | 2.13
4: C2-C3-C4-C5 -59°; C3-C4-C5-C6 171°; C4-C5-C6-N7 -63°; C5-C6-N7-H18 -72°; C4-C5-C8-O9 -16° | 2.35
5: C2-C3-C4-C5 -176°; C3-C4-C5-C6 -65°; C4-C5-C6-N7 -172°; C5-C6-N7-H18 165°; C4-C5-C8-O9 -114° | 3.12

### N#CCC[C@@H](CN)CC#N

1: C2-C3-C4-C5 -78°; C3-C4-C5-C6 62°; C4-C5-C6-N7 58°; C5-C6-N7-H18 -93°; C4-C5-C8-C9 58° | 0.00
2: C2-C3-C4-C5 -80°; C3-C4-C5-C6 61°; C4-C5-C6-N7 58°; C5-C6-N7-H18 -100°; C4-C5-C8-C9 171° | 0.14
3: C2-C3-C4-C5 -54°; C3-C4-C5-C6 -179°; C4-C5-C6-N7 179°; C5-C6-N7-H18 151°; C4-C5-C8-C9 -59° | 0.49
4: C2-C3-C4-C5 54°; C3-C4-C5-C6 67°; C4-C5-C6-N7 -69°; C5-C6-N7-H18 -65°; C4-C5-C8-C9 -64° | 0.61
5: C2-C3-C4-C5 49°; C3-C4-C5-C6 59°; C4-C5-C6-N7 -177°; C5-C6-N7-H18 -171°; C4-C5-C8-C9 61° | 1.00